Calculated geometry and vibrations (gas phase, Å, at the energy minimum)

O=C(O)CC/C(=N\O)C1CC1, C7H11NO3:

22
O=C(O)CC/C(=N\O)C1CC1 C7H11NO3
H 2.807 0.751 3.080
H 1.299 2.131 0.321
C -0.469 0.173 -0.428
H -1.964 -1.513 -1.942
H -0.200 -1.711 0.583
H -2.609 -2.152 1.021
H 1.412 -0.626 -1.004
O 1.791 -0.676 1.645
C -2.373 -1.455 0.231
H -1.510 -3.050 -1.065
O 2.660 1.283 2.288
H -1.535 2.908 -0.902
C 0.957 0.354 -0.874
N -1.336 1.115 -0.439
O -0.782 2.315 -0.941
C 1.786 1.183 0.101
C -0.924 -1.173 -0.011
H -3.056 -0.630 0.116
C -1.718 -1.993 -1.007
C 2.054 0.473 1.397
H 2.757 1.428 -0.333
H 0.953 0.865 -1.836

Harmonic vibrations (cm^-1): 35, 49, 59, 94, 172, 192, 219, 260, 341, 350, 423, 446, 474, 521, 579, 615, 652, 680, 771, 800, 830, 844, 892, 928, 954, 959, 1013, 1052, 1060, 1084, 1114, 1144, 1155, 1199, 1209, 1223, 1238, 1266, 1322, 1372, 1380, 1426, 1455, 1470, 1471, 1482, 1513, 1695, 1813, 3061, 3070, 3118, 3130, 3145, 3160, 3195, 3237, 3256, 3773, 3849
Zero-point energy: 4.915 eV
Entropy at 298.15 K (vibrations below 60 cm^-1 counted as 60): 443.2 J/(mol K)
Rotational constants (GHz): 1.578, 0.738, 0.579

N#Cc1ccc(C[C@H](Br)Cc2ccccc2)cc1, C16H14BrN:

32
N#Cc1ccc(C[C@H](Br)Cc2ccccc2)cc1 C16H14BrN
H -3.724 -0.370 -2.743
C 3.097 0.123 -1.577
H -4.177 -2.668 -1.939
C -2.849 -1.343 0.885
H 1.006 -0.324 -1.506
H -1.931 0.627 2.374
C -2.584 -0.049 0.442
H 3.184 -0.034 -2.642
C -1.924 0.967 1.337
H 2.817 0.678 2.237
H -0.092 -0.854 0.679
C -3.477 -0.648 -1.728
C -0.483 1.216 0.903
H 5.000 0.959 1.108
C 4.224 0.483 -0.836
C 2.897 0.519 1.171
H 0.540 -0.172 2.176
H -0.452 1.542 -0.135
H -2.609 -1.616 1.905
C 4.123 0.681 0.542
H -3.626 -3.282 0.394
C -3.734 -1.939 -1.276
C 5.489 0.643 -1.493
H -2.468 1.911 1.299
C 1.764 0.159 0.444
C -3.423 -2.283 0.034
N 6.510 0.769 -2.025
C 1.879 -0.037 -0.934
C -2.908 0.288 -0.874
C 0.424 0.009 1.106
H -2.719 1.294 -1.228
Br 0.226 2.747 1.900

Harmonic vibrations (cm^-1): 19, 31, 37, 48, 60, 87, 113, 150, 177, 204, 237, 324, 340, 351, 370, 408, 411, 445, 486, 522, 546, 549, 570, 628, 650, 658, 712, 714, 752, 767, 826, 831, 854, 859, 862, 892, 929, 949, 975, 989, 990, 1008, 1018, 1035, 1041, 1050, 1099, 1104, 1126, 1163, 1173, 1188, 1199, 1200, 1219, 1230, 1239, 1266, 1319, 1323, 1331, 1343, 1352, 1365, 1388, 1444, 1483, 1487, 1492, 1533, 1548, 1613, 1632, 1653, 1661, 2279, 3036, 3053, 3086, 3098, 3110, 3166, 3171, 3172, 3188, 3192, 3197, 3208, 3209, 3211
Zero-point energy: 6.945 eV
Entropy at 298.15 K (vibrations below 60 cm^-1 counted as 60): 548.3 J/(mol K)
Rotational constants (GHz): 0.441, 0.183, 0.141

CC(=O)Oc1ccc(-c2cccs2)cc1, C12H10O2S:

25
CC(=O)Oc1ccc(-c2cccs2)cc1 C12H10O2S
C -0.757 -0.860 -0.397
C 0.366 1.550 0.428
H 1.901 4.553 2.440
C -0.933 0.302 -1.150
C -0.835 -3.403 -0.593
S -2.775 -2.218 -1.752
H 2.157 5.019 0.766
C -0.014 -0.783 0.787
C 0.551 0.413 1.202
C -2.720 -3.926 -1.831
H 1.126 0.464 2.114
O 0.843 2.793 0.829
C -1.322 -2.142 -0.827
H 3.531 4.420 1.733
C 2.171 2.919 1.110
H -1.494 0.263 -2.074
H -3.488 -4.468 -2.356
C -0.376 1.506 -0.740
H -0.507 2.408 -1.320
C 2.469 4.322 1.541
C -1.635 -4.425 -1.169
H -1.412 -5.478 -1.102
H 0.082 -3.586 -0.054
H 0.107 -1.667 1.397
O 2.963 2.025 1.018

Harmonic vibrations (cm^-1): 28, 45, 51, 68, 84, 114, 138, 227, 246, 328, 371, 398, 418, 425, 500, 539, 565, 592, 596, 635, 658, 701, 706, 735, 764, 817, 833, 840, 861, 870, 916, 932, 964, 977, 981, 1029, 1038, 1070, 1071, 1100, 1124, 1189, 1239, 1244, 1250, 1289, 1312, 1332, 1387, 1409, 1444, 1475, 1480, 1487, 1540, 1580, 1630, 1656, 1823, 3068, 3143, 3184, 3184, 3193, 3210, 3212, 3223, 3226, 3256
Zero-point energy: 5.147 eV
Entropy at 298.15 K (vibrations below 60 cm^-1 counted as 60): 491.5 J/(mol K)
Rotational constants (GHz): 2.158, 0.218, 0.203